Computed heats of reaction (isolated molecules, 298.15 K, from a machine-learned potential, ±0.6 kcal/mol)

reaction,type,reaction enthalpy (kcal/mol),Gibbs energy of reaction (kcal/mol)
CC1(N)COSC1 + ClCl (chlorine) ⇌ NC1(CCl)COSC1 + Cl (hydrogen chloride),chlorination of a saturated carbon,-28.0,-27.4
CC1(N)COSC1 + ClCl (chlorine) ⇌ CC1(N)COSC1Cl + Cl (hydrogen chloride),chlorination of a saturated carbon,-28.6,-27.9